**Conformers, calculated (gas phase, atoms numbered as in the SMILES, hydrogens last, machine-learned potential, ±0.1 kcal/mol)**

C#CCCO[C@@H]1CC[C@]2(O)CSCOC[C@H]2C1

| conformer | shape | ΔE (kcal/mol) |
| --- | --- | --- |
| 1 | C2-C3-C4-O5 -65°; C3-C4-O5-C6 176°; C4-O5-C6-C7 -67°; C8-C9-O10-H28 -168°; O5 on C6 axial; O10 on C9 axial; C11 on C9 equatorial; C15 on C16 equatorial; hydrogen bond O10-H···O14 2.27 Å | 0.00 |
| 2 | C2-C3-C4-O5 66°; C3-C4-O5-C6 -166°; C4-O5-C6-C7 -70°; C8-C9-O10-H28 -177°; O5 on C6 axial; O10 on C9 axial; C11 on C9 equatorial; C15 on C16 equatorial | 1.29 |
| 3 | C2-C3-C4-O5 180°; C3-C4-O5-C6 179°; C4-O5-C6-C7 -82°; C8-C9-O10-H28 -161° | 1.72 |
| 4 | C2-C3-C4-O5 69°; C3-C4-O5-C6 -172°; C4-O5-C6-C7 -168°; C8-C9-O10-H28 -161° | 2.36 |
| 5 | C2-C3-C4-O5 -179°; C3-C4-O5-C6 -83°; C4-O5-C6-C7 -73°; C8-C9-O10-H28 -172°; hydrogen bond O10-H···O14 2.18 Å | 3.67 |

C#CCCOc1onnc1C#N

| conformer | shape | ΔE (kcal/mol) |
| --- | --- | --- |
| 1 | C2-C3-C4-O5 -180°; C3-C4-O5-C6 180°; C4-O5-C6-O7 180° | 0.00 |
| 2 | C2-C3-C4-O5 66°; C3-C4-O5-C6 -177°; C4-O5-C6-O7 -180° | 0.17 |
| 3 | C2-C3-C4-O5 62°; C3-C4-O5-C6 78°; C4-O5-C6-O7 -177° | 0.22 |